**Conformers (computed, isolated molecules, atoms numbered as in the SMILES, hydrogens last, from a machine-learned potential, ±0.4 kJ/mol)**

**C[C@]12CCCC[C@H]1CO[C@H]1NCC[C@@H]12**

conformer: shape | relative energy (kJ/mol)
1: C1 on C2 equatorial; C14 on C2 axial; C8 on C7 equatorial; C1 on C2 axial; C3 on C2 equatorial; C6 on C7 axial; N11 on C10 equatorial; C13 on C14 equatorial | 0.00
2: differs in other angles | 14.78
3: differs in other angles | 19.07
4: differs in other angles | 26.30
5: differs in other angles | 26.64

**C[C@]12CCCC[C@H]1CO[C@@H]1NCC[C@@H]12**

1: C1 on C2 axial; C14 on C2 equatorial; C8 on C7 axial; C1 on C2 equatorial; C3 on C2 axial; C6 on C7 equatorial; N11 on C10 equatorial; C13 on C14 axial | 0.00
2: C1 on C2 axial; C14 on C2 equatorial; C8 on C7 axial; C1 on C2 equatorial; C3 on C2 axial; C6 on C7 equatorial; N11 on C10 equatorial; C13 on C14 axial | 10.90
3: differs in other angles | 21.69

**C[C@]12CCCC[C@@H]1CO[C@H]1NCC[C@H]12**

1: C1 on C2 axial; C14 on C2 equatorial; C8 on C7 equatorial; C1 on C2 axial; C3 on C2 equatorial; C6 on C7 equatorial; N11 on C10 equatorial; C13 on C14 axial | 0.00
2: C1 on C2 axial; C14 on C2 equatorial; C8 on C7 equatorial; C1 on C2 axial; C3 on C2 equatorial; C6 on C7 equatorial; N11 on C10 equatorial; C13 on C14 axial | 11.08
3: differs in other angles | 15.99
4: differs in other angles | 23.12
5: differs in other angles | 26.32

**CC(=O)OC1=C[C@H](N)C1**

1: C1-C2-O4-C5 -180°; C2-O4-C5-C6 1°; C6-C7-N8-H15 -172° | 0.00
2: C1-C2-O4-C5 176°; C2-O4-C5-C6 148°; C6-C7-N8-H15 -173° | 3.65
3: C1-C2-O4-C5 180°; C2-O4-C5-C6 0°; C6-C7-N8-H15 63° | 4.08
4: C1-C2-O4-C5 -178°; C2-O4-C5-C6 -178°; C6-C7-N8-H15 -173° | 9.44
5: C1-C2-O4-C5 -3°; C2-O4-C5-C6 -3°; C6-C7-N8-H15 -174° | 23.98

**OCC[SiH2]OCC1CCC1**

1: H11-O1-C2-C3 53°; O1-C2-C3-Si4 -70°; C2-C3-Si4-O5 44°; C3-Si4-O5-C6 -179°; Si4-O5-C6-C7 -177°; hydrogen bond O1-H···O5 2.00 Å | 0.00
2: H11-O1-C2-C3 58°; O1-C2-C3-Si4 -65°; C2-C3-Si4-O5 52°; C3-Si4-O5-C6 75°; Si4-O5-C6-C7 175°; hydrogen bond O1-H···O5 2.14 Å | 5.65
3: H11-O1-C2-C3 179°; O1-C2-C3-Si4 178°; C2-C3-Si4-O5 57°; C3-Si4-O5-C6 179°; Si4-O5-C6-C7 178° | 7.90
4: H11-O1-C2-C3 58°; O1-C2-C3-Si4 175°; C2-C3-Si4-O5 -57°; C3-Si4-O5-C6 -179°; Si4-O5-C6-C7 -172° | 9.91
5: H11-O1-C2-C3 -61°; O1-C2-C3-Si4 -175°; C2-C3-Si4-O5 -62°; C3-Si4-O5-C6 179°; Si4-O5-C6-C7 167° | 9.92

**O=C1O[C@H](Cl)C[C@H]1[N+](=O)[O-]**

1: C6-C7-N8-O9 -135° | 0.00
2: C6-C7-N8-O9 -136° | 5.25